Conformers of C=CCC[C@@H](Br)C#N, calculated (isolated molecules, atoms numbered as in the SMILES, hydrogens last, ±0.004 eV)

conformer: shape | energy above the lowest (eV)
- 1: C1-C2-C3-C4 116°; C2-C3-C4-C5 -61°; C3-C4-C5-Br6 178° | 0.000
- 2: C1-C2-C3-C4 -113°; C2-C3-C4-C5 61°; C3-C4-C5-Br6 65° | 0.001
- 3: C1-C2-C3-C4 115°; C2-C3-C4-C5 179°; C3-C4-C5-Br6 -66° | 0.042
- 4: C1-C2-C3-C4 116°; C2-C3-C4-C5 179°; C3-C4-C5-Br6 177° | 0.043
- 5: C1-C2-C3-C4 -118°; C2-C3-C4-C5 -177°; C3-C4-C5-Br6 176° | 0.044

16
C=CCC[C@@H](Br)C#N conformer 1, 0.000 eV
C -0.48 -2.19 -0.55
C -1.10 -1.01 -0.52
C -0.99 -0.03 0.61
C -0.32 1.27 0.18
C 1.11 1.05 -0.30
Br 1.90 2.72 -0.89
C 1.95 0.47 0.75
N 2.57 -0.02 1.59
H -0.58 -2.86 -1.39
H 0.13 -2.52 0.28
H -1.70 -0.71 -1.37
H -0.44 -0.48 1.43
H -1.99 0.21 0.97
H -0.31 1.98 1.01
H -0.87 1.74 -0.64
H 1.13 0.39 -1.16

16
C=CCC[C@@H](Br)C#N conformer 2, 0.001 eV
C -1.90 -0.79 -1.26
C -1.57 -0.48 -0.01
C -0.90 0.79 0.40
C 0.52 0.55 0.91
C 1.43 -0.09 -0.13
Br 1.72 1.11 -1.65
C 2.73 -0.44 0.42
N 3.74 -0.73 0.90
H -2.38 -1.73 -1.51
H -1.71 -0.10 -2.07
H -1.78 -1.20 0.78
H -1.47 1.27 1.19
H -0.87 1.48 -0.45
H 0.97 1.48 1.26
H 0.49 -0.14 1.77
H 0.97 -0.97 -0.56

16
C=CCC[C@@H](Br)C#N conformer 3, 0.042 eV
C 2.61 0.61 -0.77
C 1.32 0.85 -0.98
C 0.22 -0.10 -0.61
C -0.69 0.50 0.46
C -1.85 -0.40 0.87
Br -3.12 -0.65 -0.59
C -1.41 -1.71 1.33
N -1.01 -2.73 1.70
H 3.36 1.33 -1.04
H 2.94 -0.32 -0.32
H 1.01 1.79 -1.43
H -0.38 -0.33 -1.50
H 0.64 -1.04 -0.25
H -1.10 1.45 0.13
H -0.10 0.69 1.36
H -2.44 0.07 1.66

16
C=CCC[C@@H](Br)C#N conformer 4, 0.043 eV
C -2.21 1.08 -1.49
C -1.73 0.26 -0.55
C -0.32 -0.24 -0.51
C 0.41 0.27 0.73
C 1.84 -0.25 0.80
Br 2.77 0.51 2.34
C 1.90 -1.70 0.89
N 1.90 -2.86 0.94
H -1.59 1.43 -2.30
H -3.24 1.41 -1.46
H -2.38 -0.08 0.25
H 0.21 0.09 -1.41
H -0.31 -1.33 -0.51
H 0.45 1.36 0.72
H -0.12 -0.03 1.63
H 2.42 0.08 -0.06